# Electron affinities of radicals (computed, isolated molecules, 298.15 K, ±2 kJ/mol)

{"radical": "Cc1ccc(C2C[N]2)cc1", "anion": "Cc1ccc(C2C[N-]2)cc1", "electron_affinity_kj_per_mol": 120}
{"radical": "[NH]CNC(=O)C(F)CC(=O)O", "anion": "[NH-]CNC(=O)C(F)CC(=O)O", "electron_affinity_kj_per_mol": 154}
{"radical": "NCNC(=O)[C](F)CC(=O)O", "anion": "NCNC(=O)[C-](F)CC(=O)O", "electron_affinity_kj_per_mol": 168}
{"radical": "CC(C)C1NC(=O)[C]1c1ccc(N)cc1", "anion": "CC(C)C1NC(=O)[C-]1c1ccc(N)cc1", "electron_affinity_kj_per_mol": 171}
{"radical": "CC(C)C1NC(=O)C1c1ccc([NH])cc1", "anion": "CC(C)C1NC(=O)C1c1ccc([NH-])cc1", "electron_affinity_kj_per_mol": 177}
{"radical": "CO[CH]C(=O)c1cccc(S)c1", "anion": "CO[CH-]C(=O)c1cccc(S)c1", "electron_affinity_kj_per_mol": 182}
{"radical": "CCC[N]c1cccc(C(C)=O)c1", "anion": "CCC[N-]c1cccc(C(C)=O)c1", "electron_affinity_kj_per_mol": 192}
{"radical": "[CH2]C(=O)c1cccc(NCCC)c1", "anion": "[CH2-]C(=O)c1cccc(NCCC)c1", "electron_affinity_kj_per_mol": 193}
{"radical": "[CH2]C(=O)c1nccc(C=C)n1", "anion": "C=Cc1ccnc(C([CH2-])=O)n1", "electron_affinity_kj_per_mol": 194}
{"radical": "[CH2]C(=O)c1cccc(C(=O)NCC(C)(C)C)c1", "anion": "[CH2-]C(=O)c1cccc(C(=O)NCC(C)(C)C)c1", "electron_affinity_kj_per_mol": 228}
{"radical": "COCC(=O)c1cccc([S])c1", "anion": "COCC(=O)c1cccc([S-])c1", "electron_affinity_kj_per_mol": 263}
{"radical": "NCNC(=O)C(F)[CH]C(=O)O", "anion": "NCNC(=O)C(F)[CH-]C(=O)O", "electron_affinity_kj_per_mol": 276}
{"radical": "CC(C)C1[N]C(=O)C1c1ccc(N)cc1", "anion": "CC(C)C1[N-]C(=O)C1c1ccc(N)cc1", "electron_affinity_kj_per_mol": 281}
{"radical": "NC(=O)CC(=O)OC(=O)[CH]c1ccc(F)cc1", "anion": "NC(=O)CC(=O)OC(=O)[CH-]c1ccc(F)cc1", "electron_affinity_kj_per_mol": 287}
{"radical": "CC(c1ccnc(N(C)C)c1)C1CCCC(B([O])O)CC1", "anion": "CC(c1ccnc(N(C)C)c1)C1CCCC(B([O-])O)CC1", "electron_affinity_kj_per_mol": 300}
{"radical": "CC(=O)c1cccc(C(=O)[N]CC(C)(C)C)c1", "anion": "CC(=O)c1cccc(C(=O)[N-]CC(C)(C)C)c1", "electron_affinity_kj_per_mol": 312}
{"radical": "NC(=O)[CH]C(=O)OC(=O)Cc1ccc(F)cc1", "anion": "NC(=O)[CH-]C(=O)OC(=O)Cc1ccc(F)cc1", "electron_affinity_kj_per_mol": 334}
{"radical": "NC[N]C(=O)C(F)CC(=O)O", "anion": "NC[N-]C(=O)C(F)CC(=O)O", "electron_affinity_kj_per_mol": 347}
{"radical": "[NH]C(=O)CC(=O)OC(=O)Cc1ccc(F)cc1", "anion": "[NH-]C(=O)CC(=O)OC(=O)Cc1ccc(F)cc1", "electron_affinity_kj_per_mol": 355}
{"radical": "NCNC(=O)C(F)CC([O])=O", "anion": "NCNC(=O)C(F)CC(=O)[O-]", "electron_affinity_kj_per_mol": 395}